Bond lengths and angles, computed (isolated molecules, atoms numbered as in the SMILES, hydrogens last):

**N/C=N/OC(=O)Cc1ccccc1**

bond: length (Å)
- N1-C2: 1.369
- C2=N3: 1.278
- N3-O4: 1.428
- O4-C5: 1.358
- C5=O6: 1.196
- C5-C7: 1.511
- C7-C8: 1.511
- C8:C9: 1.396
- C9:C10: 1.389
- C10:C11: 1.392
- C11:C12: 1.389
- C12:C13: 1.392
- C13:C8: 1.392

angle: value (degrees)
- N1-C2-N3: 120.4
- C2-N3-O4: 107.2
- N3-O4-C5: 112.4
- O4-C5-O6: 125.5
- O4-C5-C7: 109.0
- O6-C5-C7: 125.5
- C5-C7-C8: 110.0
- C7-C8-C9: 120.1
- C7-C8-C13: 120.8
- C9-C8-C13: 119.1
- C8-C9-C10: 120.4
- C9-C10-C11: 120.2
- C10-C11-C12: 119.7
- C11-C12-C13: 120.1

**N/C=N\OC(=O)Cc1cccs1**

bond: length (Å)
- N1-C2: 1.353
- C2=N3: 1.284
- N3-O4: 1.430
- O4-C5: 1.363
- C5=O6: 1.198
- C5-C7: 1.513
- C7-C8: 1.502
- C8:C9: 1.368
- C9:C10: 1.421
- C10:C11: 1.364
- C11:S12: 1.712
- S12:C8: 1.723

angle: value (degrees)
- N1-C2-N3: 127.1
- C2-N3-O4: 107.3
- N3-O4-C5: 114.4
- O4-C5-O6: 117.4
- O4-C5-C7: 118.3
- O6-C5-C7: 124.2
- C5-C7-C8: 111.4
- C7-C8-C9: 125.9
- C7-C8-S12: 123.3
- C9-C8-S12: 110.7
- C8-C9-C10: 113.2
- C9-C10-C11: 112.1
- C10-C11-S12: 111.8
- C11-S12-C8: 92.1

**NCC(=O)O/N=C/CCl**

bond: length (Å)
- N1-C2: 1.443
- C2-C3: 1.517
- C3=O4: 1.192
- C3-O5: 1.372
- O5-N6: 1.411
- N6=C7: 1.272
- C7-C8: 1.486
- C8-Cl9: 1.786

angle: value (degrees)
- N1-C2-C3: 114.7
- C2-C3-O4: 126.2
- C2-C3-O5: 108.5
- O4-C3-O5: 125.3
- C3-O5-N6: 112.6
- O5-N6-C7: 108.9
- N6-C7-C8: 117.4
- C7-C8-Cl9: 109.5

**NCC(=O)O/N=C\CCl**

bond: length (Å)
- N1-C2: 1.444
- C2-C3: 1.518
- C3=O4: 1.195
- C3-O5: 1.375
- O5-N6: 1.414
- N6=C7: 1.274
- C7-C8: 1.496
- C8-Cl9: 1.776

angle: value (degrees)
- N1-C2-C3: 113.5
- C2-C3-O4: 124.9
- C2-C3-O5: 118.1
- O4-C3-O5: 116.9
- C3-O5-N6: 113.3
- O5-N6-C7: 109.0
- N6-C7-C8: 124.9
- C7-C8-Cl9: 110.6

**NCC(=O)O/N=C/CF**

bond: length (Å)
- N1-C2: 1.443
- C2-C3: 1.517
- C3=O4: 1.192
- C3-O5: 1.372
- O5-N6: 1.411
- N6=C7: 1.272
- C7-C8: 1.490
- C8-F9: 1.385

angle: value (degrees)
- N1-C2-C3: 114.7
- C2-C3-O4: 126.3
- C2-C3-O5: 108.5
- O4-C3-O5: 125.3
- C3-O5-N6: 112.7
- O5-N6-C7: 109.0
- N6-C7-C8: 117.5
- C7-C8-F9: 108.9

**NCC(=O)O/N=C\CF**

bond: length (Å)
- N1-C2: 1.445
- C2-C3: 1.518
- C3=O4: 1.195
- C3-O5: 1.374
- O5-N6: 1.417
- N6=C7: 1.273
- C7-C8: 1.494
- C8-F9: 1.380

angle: value (degrees)
- N1-C2-C3: 113.6
- C2-C3-O4: 124.9
- C2-C3-O5: 118.1
- O4-C3-O5: 117.0
- C3-O5-N6: 113.4
- O5-N6-C7: 108.4
- N6-C7-C8: 125.5
- C7-C8-F9: 108.6